Calculated conformers (isolated molecules, atoms numbered as in the SMILES, hydrogens last, machine-learned potential, ±0.4 kJ/mol)

c1ccc(NC[C@H]2CCCC[C@@H]3COC[C@H]23)cc1:

conformer: shape, ΔE (kJ/mol)
- 1: C3-C4-N5-C6 -163°; C4-N5-C6-C7 169°; N5-C6-C7-C8 157°; hydrogen bond N5-H···O14 2.12 Å, 0.0
- 2: C3-C4-N5-C6 -160°; C4-N5-C6-C7 63°; N5-C6-C7-C8 63°, 6.1
- 3: C3-C4-N5-C6 23°; C4-N5-C6-C7 161°; N5-C6-C7-C8 153°; hydrogen bond N5-H···O14 2.27 Å, 9.5
- 4: C3-C4-N5-C6 19°; C4-N5-C6-C7 173°; N5-C6-C7-C8 59°, 11.0
- 5: C3-C4-N5-C6 11°; C4-N5-C6-C7 -82°; N5-C6-C7-C8 152°, 15.2

c1ccc(NC[C@H]2CCCCCS2)cc1:

- 1: C3-C4-N5-C6 153°; C4-N5-C6-C7 -62°; N5-C6-C7-C8 169°, 0.0
- 2: C3-C4-N5-C6 -163°; C4-N5-C6-C7 175°; N5-C6-C7-C8 171°, 0.2
- 3: C3-C4-N5-C6 -19°; C4-N5-C6-C7 -175°; N5-C6-C7-C8 -64°, 5.4
- 4: C3-C4-N5-C6 -21°; C4-N5-C6-C7 -178°; N5-C6-C7-C8 -60°, 9.1
- 5: C3-C4-N5-C6 17°; C4-N5-C6-C7 178°; N5-C6-C7-C8 61°, 9.2

c1ccc(NC[C@H]2CCO[C@H]3COC[C@H](Cc4cc[nH]c4)[C@H]23)cc1:

- 1: C3-C4-N5-C6 16°; C4-N5-C6-C7 176°; N5-C6-C7-C8 79°; C14-C15-C16-C17 157°; C15-C16-C17-C18 -54°; C6 on C7 equatorial; C12 on C11 equatorial; C15 on C22 equatorial; O10 on C11 equatorial; C16 on C15 axial; C7 on C22 equatorial, 0.0
- 2: C3-C4-N5-C6 163°; C4-N5-C6-C7 -179°; N5-C6-C7-C8 157°; C14-C15-C16-C17 72°; C15-C16-C17-C18 -115°; C6 on C7 equatorial; C12 on C11 equatorial; C15 on C22 equatorial; O10 on C11 equatorial; C16 on C15 axial; C7 on C22 equatorial, 3.8
- 3: C3-C4-N5-C6 137°; C4-N5-C6-C7 -95°; N5-C6-C7-C8 -67°; C14-C15-C16-C17 149°; C15-C16-C17-C18 -61°; C6 on C7 equatorial; C12 on C11 equatorial; C15 on C22 equatorial; O10 on C11 equatorial; C16 on C15 axial; C7 on C22 equatorial, 6.8
- 4: C3-C4-N5-C6 -164°; C4-N5-C6-C7 173°; N5-C6-C7-C8 75°; C14-C15-C16-C17 155°; C15-C16-C17-C18 -52°, 20.9

c1ccc(NC[C@H]2CCO[C@H]3COC[C@@H](Cc4cc[nH]c4)[C@H]23)cc1:

- 1: C3-C4-N5-C6 -162°; C4-N5-C6-C7 177°; N5-C6-C7-C8 75°; C14-C15-C16-C17 -156°; C15-C16-C17-C18 -137°, 0.0
- 2: C3-C4-N5-C6 15°; C4-N5-C6-C7 -179°; N5-C6-C7-C8 68°; C14-C15-C16-C17 -59°; C15-C16-C17-C18 101°, 6.5
- 3: C3-C4-N5-C6 -18°; C4-N5-C6-C7 -179°; N5-C6-C7-C8 174°; C14-C15-C16-C17 -60°; C15-C16-C17-C18 96°, 10.3
- 4: C3-C4-N5-C6 162°; C4-N5-C6-C7 93°; N5-C6-C7-C8 59°; C14-C15-C16-C17 88°; C15-C16-C17-C18 -60°, 13.8
- 5: C3-C4-N5-C6 -161°; C4-N5-C6-C7 171°; N5-C6-C7-C8 77°; C14-C15-C16-C17 -166°; C15-C16-C17-C18 46°, 15.0

c1ccc(NC[C@H]2CCO[C@H]3COC[C@@H](Cc4cc[nH]c4)[C@@H]23)cc1:

- 1: C3-C4-N5-C6 163°; C4-N5-C6-C7 -172°; N5-C6-C7-C8 66°; C14-C15-C16-C17 -61°; C15-C16-C17-C18 -71°; C6 on C7 equatorial; C12 on C11 equatorial; C15 on C22 axial; O10 on C11 axial; C16 on C15 axial; C7 on C22 equatorial, 0.0
- 2: C3-C4-N5-C6 -29°; C4-N5-C6-C7 -84°; N5-C6-C7-C8 56°; C14-C15-C16-C17 -58°; C15-C16-C17-C18 92°; C6 on C7 equatorial; C12 on C11 equatorial; C15 on C22 axial; O10 on C11 axial; C16 on C15 axial; C7 on C22 equatorial, 4.4
- 3: C3-C4-N5-C6 -168°; C4-N5-C6-C7 -86°; N5-C6-C7-C8 -178°; C14-C15-C16-C17 -142°; C15-C16-C17-C18 -136°; C6 on C7 equatorial; C12 on C11 equatorial; C15 on C22 axial; O10 on C11 axial; C16 on C15 axial; C7 on C22 equatorial, 7.3
- 4: C3-C4-N5-C6 -166°; C4-N5-C6-C7 -88°; N5-C6-C7-C8 178°; C14-C15-C16-C17 -141°; C15-C16-C17-C18 -134°; C6 on C7 equatorial; C12 on C11 equatorial; C15 on C22 axial; O10 on C11 axial; C16 on C15 axial; C7 on C22 equatorial, 7.4
- 5: C3-C4-N5-C6 -80°; C4-N5-C6-C7 79°; N5-C6-C7-C8 57°; C14-C15-C16-C17 -58°; C15-C16-C17-C18 -70°; C6 on C7 equatorial; C12 on C11 equatorial; C15 on C22 axial; O10 on C11 axial; C16 on C15 axial; C7 on C22 equatorial, 13.0

c1ccc(NC[C@H]2CCOCC[C@H]3OCNC[C@@H]23)cc1:

- 1: C3-C4-N5-C6 159°; C4-N5-C6-C7 -173°; N5-C6-C7-C8 -69°; C12 on C13 equatorial; C7 on C18 axial; hydrogen bond N5-H···O14 1.93 Å, 0.0
- 2: C3-C4-N5-C6 -18°; C4-N5-C6-C7 -178°; N5-C6-C7-C8 -68°; C12 on C13 equatorial; C7 on C18 axial; hydrogen bond N5-H···O14 1.93 Å, 0.0
- 3: C3-C4-N5-C6 -162°; C4-N5-C6-C7 -89°; N5-C6-C7-C8 151°; C12 on C13 equatorial; C7 on C18 axial, 5.6
- 4: C3-C4-N5-C6 -163°; C4-N5-C6-C7 179°; N5-C6-C7-C8 68°; C12 on C13 axial; C7 on C18 equatorial, 9.1